# Bond dissociation enthalpy by substituent, computed (isolated molecules, 298.15 K, machine-learned potential, ±0.02 eV)

{"substituent": "dimethylamino", "molecule": "CN(C)CC(=O)c1ccccc1", "product": "CN(C)CC(=O)c1cc[c]cc1 + [H]", "bond_dissociation_enthalpy_ev": 4.883}
{"substituent": "methoxy", "molecule": "COCC(=O)c1ccccc1", "product": "COCC(=O)c1cc[c]cc1 + [H]", "bond_dissociation_enthalpy_ev": 4.888}
{"substituent": "phenyl", "molecule": "O=C(Cc1ccccc1)c1ccccc1", "product": "O=C(Cc1ccccc1)c1cc[c]cc1 + [H]", "bond_dissociation_enthalpy_ev": 4.890}
{"substituent": "acetyl", "molecule": "CC(=O)CC(=O)c1ccccc1", "product": "CC(=O)CC(=O)c1cc[c]cc1 + [H]", "bond_dissociation_enthalpy_ev": 4.890}
{"substituent": "carbamoyl", "molecule": "NC(=O)CC(=O)c1ccccc1", "product": "NC(=O)CC(=O)c1cc[c]cc1 + [H]", "bond_dissociation_enthalpy_ev": 4.891}
{"substituent": "benzyl", "molecule": "O=C(CCc1ccccc1)c1ccccc1", "product": "O=C(CCc1ccccc1)c1cc[c]cc1 + [H]", "bond_dissociation_enthalpy_ev": 4.891}
{"substituent": "ethyl", "molecule": "CCCC(=O)c1ccccc1", "product": "CCCC(=O)c1cc[c]cc1 + [H]", "bond_dissociation_enthalpy_ev": 4.891}
{"substituent": "methyl", "molecule": "CCC(=O)c1ccccc1", "product": "CCC(=O)c1cc[c]cc1 + [H]", "bond_dissociation_enthalpy_ev": 4.892}
{"substituent": "ethynyl", "molecule": "C#CCC(=O)c1ccccc1", "product": "C#CCC(=O)c1cc[c]cc1 + [H]", "bond_dissociation_enthalpy_ev": 4.892}
{"substituent": "fluoro", "molecule": "O=C(CF)c1ccccc1", "product": "O=C(CF)c1cc[c]cc1 + [H]", "bond_dissociation_enthalpy_ev": 4.893}
{"substituent": "amino", "molecule": "NCC(=O)c1ccccc1", "product": "NCC(=O)c1cc[c]cc1 + [H]", "bond_dissociation_enthalpy_ev": 4.893}
{"substituent": "formyl", "molecule": "O=CCC(=O)c1ccccc1", "product": "O=CCC(=O)c1cc[c]cc1 + [H]", "bond_dissociation_enthalpy_ev": 4.894}
{"substituent": "methoxycarbonyl", "molecule": "COC(=O)CC(=O)c1ccccc1", "product": "COC(=O)CC(=O)c1cc[c]cc1 + [H]", "bond_dissociation_enthalpy_ev": 4.894}
{"substituent": "acetoxy", "molecule": "CC(=O)OCC(=O)c1ccccc1", "product": "CC(=O)OCC(=O)c1cc[c]cc1 + [H]", "bond_dissociation_enthalpy_ev": 4.895}
{"substituent": "hydroxymethyl", "molecule": "O=C(CCO)c1ccccc1", "product": "O=C(CCO)c1cc[c]cc1 + [H]", "bond_dissociation_enthalpy_ev": 4.895}
{"substituent": "chloro", "molecule": "O=C(CCl)c1ccccc1", "product": "O=C(CCl)c1cc[c]cc1 + [H]", "bond_dissociation_enthalpy_ev": 4.895}
{"substituent": "bromo", "molecule": "O=C(CBr)c1ccccc1", "product": "O=C(CBr)c1cc[c]cc1 + [H]", "bond_dissociation_enthalpy_ev": 4.896}
{"substituent": "hydroxy", "molecule": "O=C(CO)c1ccccc1", "product": "O=C(CO)c1cc[c]cc1 + [H]", "bond_dissociation_enthalpy_ev": 4.897}
{"substituent": "trifluoromethyl", "molecule": "O=C(CC(F)(F)F)c1ccccc1", "product": "O=C(CC(F)(F)F)c1cc[c]cc1 + [H]", "bond_dissociation_enthalpy_ev": 4.901}
{"substituent": "carboxy", "molecule": "O=C(O)CC(=O)c1ccccc1", "product": "O=C(O)CC(=O)c1cc[c]cc1 + [H]", "bond_dissociation_enthalpy_ev": 4.903}

{"substituent": "tert-butyl", "molecule": "CC(=O)OCNC(=O)c1cccc(C(C)(C)C)c1", "product": "CC(=O)OCNC(=O)c1[c]c(C(C)(C)C)ccc1 + [H]", "bond_dissociation_enthalpy_ev": 4.750}
{"substituent": "dimethylamino", "molecule": "CC(=O)OCNC(=O)c1cccc(N(C)C)c1", "product": "CC(=O)OCNC(=O)c1[c]c(N(C)C)ccc1 + [H]", "bond_dissociation_enthalpy_ev": 4.776}
{"substituent": "cyclopropyl", "molecule": "CC(=O)OCNC(=O)c1cccc(C2CC2)c1", "product": "CC(=O)OCNC(=O)c1[c]c(C2CC2)ccc1 + [H]", "bond_dissociation_enthalpy_ev": 4.780}
{"substituent": "ethyl", "molecule": "CCc1cccc(C(=O)NCOC(C)=O)c1", "product": "CCc1[c]c(C(=O)NCOC(C)=O)ccc1 + [H]", "bond_dissociation_enthalpy_ev": 4.806}
{"substituent": "H", "molecule": "CC(=O)OCNC(=O)c1ccccc1", "product": "CC(=O)OCNC(=O)c1[c]cccc1 + [H]", "bond_dissociation_enthalpy_ev": 4.813}
{"substituent": "acetoxy", "molecule": "CC(=O)OCNC(=O)c1cccc(OC(C)=O)c1", "product": "CC(=O)OCNC(=O)c1[c]c(OC(C)=O)ccc1 + [H]", "bond_dissociation_enthalpy_ev": 4.822}
{"substituent": "aminomethyl", "molecule": "CC(=O)OCNC(=O)c1cccc(CN)c1", "product": "CC(=O)OCNC(=O)c1[c]c(CN)ccc1 + [H]", "bond_dissociation_enthalpy_ev": 4.840}
{"substituent": "methoxy", "molecule": "COc1cccc(C(=O)NCOC(C)=O)c1", "product": "COc1[c]c(C(=O)NCOC(C)=O)ccc1 + [H]", "bond_dissociation_enthalpy_ev": 4.843}
{"substituent": "methoxycarbonyl", "molecule": "COC(=O)c1cccc(C(=O)NCOC(C)=O)c1", "product": "COC(=O)c1[c]c(C(=O)NCOC(C)=O)ccc1 + [H]", "bond_dissociation_enthalpy_ev": 4.851}
{"substituent": "formyl", "molecule": "CC(=O)OCNC(=O)c1cccc(C=O)c1", "product": "CC(=O)OCNC(=O)c1[c]c(C=O)ccc1 + [H]", "bond_dissociation_enthalpy_ev": 4.854}
{"substituent": "carboxy", "molecule": "CC(=O)OCNC(=O)c1cccc(C(=O)O)c1", "product": "CC(=O)OCNC(=O)c1[c]c(C(=O)O)ccc1 + [H]", "bond_dissociation_enthalpy_ev": 4.862}
{"substituent": "amino", "molecule": "CC(=O)OCNC(=O)c1cccc(N)c1", "product": "CC(=O)OCNC(=O)c1[c]c(N)ccc1 + [H]", "bond_dissociation_enthalpy_ev": 4.866}
{"substituent": "bromo", "molecule": "CC(=O)OCNC(=O)c1cccc(Br)c1", "product": "CC(=O)OCNC(=O)c1[c]c(Br)ccc1 + [H]", "bond_dissociation_enthalpy_ev": 4.873}
{"substituent": "hydroxy", "molecule": "CC(=O)OCNC(=O)c1cccc(O)c1", "product": "CC(=O)OCNC(=O)c1[c]c(O)ccc1 + [H]", "bond_dissociation_enthalpy_ev": 4.885}
{"substituent": "chloro", "molecule": "CC(=O)OCNC(=O)c1cccc(Cl)c1", "product": "CC(=O)OCNC(=O)c1[c]c(Cl)ccc1 + [H]", "bond_dissociation_enthalpy_ev": 4.896}
{"substituent": "cyano", "molecule": "CC(=O)OCNC(=O)c1cccc(C#N)c1", "product": "CC(=O)OCNC(=O)c1[c]c(C#N)ccc1 + [H]", "bond_dissociation_enthalpy_ev": 4.896}
{"substituent": "nitro", "molecule": "CC(=O)OCNC(=O)c1cccc([N+](=O)[O-])c1", "product": "CC(=O)OCNC(=O)c1[c]c([N+](=O)[O-])ccc1 + [H]", "bond_dissociation_enthalpy_ev": 4.943}
{"substituent": "fluoro", "molecule": "CC(=O)OCNC(=O)c1cccc(F)c1", "product": "CC(=O)OCNC(=O)c1[c]c(F)ccc1 + [H]", "bond_dissociation_enthalpy_ev": 4.943}
{"substituent": "methylthio", "molecule": "CSc1cccc(C(=O)NCOC(C)=O)c1", "product": "CSc1[c]c(C(=O)NCOC(C)=O)ccc1 + [H]", "bond_dissociation_enthalpy_ev": 4.956}
{"substituent": "hydroxymethyl", "molecule": "CC(=O)OCNC(=O)c1cccc(CO)c1", "product": "CC(=O)OCNC(=O)c1[c]c(CO)ccc1 + [H]", "bond_dissociation_enthalpy_ev": 4.984}

{"substituent": "H", "molecule": "COC(=O)c1ccncn1", "product": "COC(=O)c1[c]cncn1 + [H]", "bond_dissociation_enthalpy_ev": 5.030}
{"substituent": "methoxymethyl", "molecule": "COCc1nccc(C(=O)OC)n1", "product": "COCc1nc[c]c(C(=O)OC)n1 + [H]", "bond_dissociation_enthalpy_ev": 5.036}
{"substituent": "ethyl", "molecule": "CCc1nccc(C(=O)OC)n1", "product": "CCc1nc[c]c(C(=O)OC)n1 + [H]", "bond_dissociation_enthalpy_ev": 5.044}
{"substituent": "methoxycarbonyl", "molecule": "COC(=O)c1ccnc(C(=O)OC)n1", "product": "COC(=O)c1[c]cnc(C(=O)OC)n1 + [H]", "bond_dissociation_enthalpy_ev": 5.050}
{"substituent": "phenyl", "molecule": "COC(=O)c1ccnc(-c2ccccc2)n1", "product": "COC(=O)c1[c]cnc(-c2ccccc2)n1 + [H]", "bond_dissociation_enthalpy_ev": 5.053}
{"substituent": "cyclopropyl", "molecule": "COC(=O)c1ccnc(C2CC2)n1", "product": "COC(=O)c1[c]cnc(C2CC2)n1 + [H]", "bond_dissociation_enthalpy_ev": 5.056}
{"substituent": "carboxy", "molecule": "COC(=O)c1ccnc(C(=O)O)n1", "product": "COC(=O)c1[c]cnc(C(=O)O)n1 + [H]", "bond_dissociation_enthalpy_ev": 5.067}
{"substituent": "trifluoromethyl", "molecule": "COC(=O)c1ccnc(C(F)(F)F)n1", "product": "COC(=O)c1[c]cnc(C(F)(F)F)n1 + [H]", "bond_dissociation_enthalpy_ev": 5.070}
{"substituent": "mercapto", "molecule": "COC(=O)c1ccnc(S)n1", "product": "COC(=O)c1[c]cnc(S)n1 + [H]", "bond_dissociation_enthalpy_ev": 5.071}
{"substituent": "bromo", "molecule": "COC(=O)c1ccnc(Br)n1", "product": "COC(=O)c1[c]cnc(Br)n1 + [H]", "bond_dissociation_enthalpy_ev": 5.076}
{"substituent": "dimethylamino", "molecule": "COC(=O)c1ccnc(N(C)C)n1", "product": "COC(=O)c1[c]cnc(N(C)C)n1 + [H]", "bond_dissociation_enthalpy_ev": 5.082}
{"substituent": "methoxy", "molecule": "COC(=O)c1ccnc(OC)n1", "product": "COC(=O)c1[c]cnc(OC)n1 + [H]", "bond_dissociation_enthalpy_ev": 5.085}
{"substituent": "acetoxy", "molecule": "COC(=O)c1ccnc(OC(C)=O)n1", "product": "COC(=O)c1[c]cnc(OC(C)=O)n1 + [H]", "bond_dissociation_enthalpy_ev": 5.087}
{"substituent": "fluoro", "molecule": "COC(=O)c1ccnc(F)n1", "product": "COC(=O)c1[c]cnc(F)n1 + [H]", "bond_dissociation_enthalpy_ev": 5.111}